Bonds broken and formed, computed (gas phase, 298.15 K, bond dissociation enthalpies in kcal/mol, ±0.5 kcal/mol)

C#CC=C(O)CCCl + ammonia (N) -> hydroxylamine (NO) + C#CC=CCCCl
Broken: O-C in C#CC=C(O)CCCl 114.9, N-H in ammonia (N) 107.2
Formed: O-N in hydroxylamine (NO) 63.6, C-H in C#CC=CCCCl 109.8
ΔH = 222.1 - 173.4 = 48.7 kcal/mol

C#CCC(O)=C[Si](C)(C)C + methane (C) -> C#CCC(C)=C[Si](C)(C)C + water (O)
Broken: C-O in C#CCC(O)=C[Si](C)(C)C 109.6, C-H in methane (C) 104.7
Formed: C-C in C#CCC(C)=C[Si](C)(C)C 97.6, O-H in water (O) 118.6
ΔH = 214.3 - 216.2 = -1.9 kcal/mol

C#CCCC(O)=CC(F)F + hydrogen ([H][H]) -> propyne (C#CC) + CC(O)=CC(F)F
Broken: C-C in C#CCCC(O)=CC(F)F 67.5, H-H in hydrogen ([H][H]) 104.1
Formed: C-H in propyne (C#CC) 91.5, C-H in CC(O)=CC(F)F 91.1
ΔH = 171.6 - 182.6 = -11.0 kcal/mol